# Proton affinities (calculated, gas phase, 298.15 K, ±2 kJ/mol)

## CS(=O)(=O)c1ncccc1[N+](=O)[O-]

{"ion_formed": "CS(=O)(=O)c1[nH+]cccc1[N+](=O)[O-]", "atom": "N", "proton_affinity_kj_per_mol": 875}
{"ion_formed": "CS(=O)(=[OH+])c1ncccc1[N+](=O)[O-]", "atom": "O", "proton_affinity_kj_per_mol": 839}

## CS(=O)c1ccccn1 (2-methylsulfinylpyridine)

{"ion_formed": "CS(=O)c1cccc[nH+]1", "atom": "N", "proton_affinity_kj_per_mol": 925}
{"ion_formed": "CS(=[OH+])c1ccccn1", "atom": "O", "proton_affinity_kj_per_mol": 909}

## CS(=O)c1cccnc1 (3-methylsulfinylpyridine)

{"ion_formed": "CS(=O)c1ccc[nH+]c1", "atom": "N", "proton_affinity_kj_per_mol": 916}
{"ion_formed": "CS(=[OH+])c1cccnc1", "atom": "O", "proton_affinity_kj_per_mol": 880}

## CS(=O)c1cccnc1F

{"ion_formed": "CS(=[OH+])c1cccnc1F", "atom": "O", "proton_affinity_kj_per_mol": 868}
{"ion_formed": "CS(=O)c1ccc[nH+]c1F", "atom": "N", "proton_affinity_kj_per_mol": 866}